# Bond dissociation enthalpy by substituent (calculated, isolated molecules, 298.15 K, ±2 kJ/mol)

substituent: molecule; product; bond dissociation enthalpy (kJ/mol)
- azidocarbonyl: [N-]=[N+]=NC(=O)CCCl; [N-]=[N+]=NC(=O)[CH]CCl + [H]; 394
- ethyl: CCCCCl; CC[CH]CCl + [H]; 410
- 4-pyridyl: ClCCc1ccncc1; ClC[CH]c1ccncc1 + [H]; 373
- carboxy: O=C(O)CCCl; O=C(O)[CH]CCl + [H]; 399
- propynyl: CC#CCCCl; CC#C[CH]CCl + [H]; 372
- cyano: N#CCCCl; N#C[CH]CCl + [H]; 393
- cyclobutyl: ClCCC1CCC1; ClC[CH]C1CCC1 + [H]; 410
- 2-hydroxyethyl: OCCCCCl; OCC[CH]CCl + [H]; 407
- nitro: O=[N+]([O-])CCCl; O=[N+]([O-])[CH]CCl + [H]; 410
- phenoxy: ClCCOc1ccccc1; ClC[CH]Oc1ccccc1 + [H]; 394
- amino: NCCCl; N[CH]CCl + [H]; 375
- methylsulfonyloxy: CS(=O)(=O)OCCCl; CS(=O)(=O)O[CH]CCl + [H]; 402

- ethyl: CCc1cc(C(=O)OC)[nH]n1; CCC1=N[N]C(C(=O)OC)=C1 + [H]; 457
- hydroxymethyl: COC(=O)c1cc(CO)n[nH]1; COC(=O)C1=CC(CO)=N[N]1 + [H]; 461
- methyl: COC(=O)c1cc(C)n[nH]1; COC(=O)C1=CC(C)=N[N]1 + [H]; 456
- isopropyl: COC(=O)c1cc(C(C)C)n[nH]1; COC(=O)C1=CC(C(C)C)=N[N]1 + [H]; 457
- amino: COC(=O)c1cc(N)n[nH]1; COC(=O)C1=CC(N)=N[N]1 + [H]; 401
- mercapto: COC(=O)c1cc(S)n[nH]1; COC(=O)C1=CC(S)=N[N]1 + [H]; 426
- phenyl: COC(=O)c1cc(-c2ccccc2)n[nH]1; COC(=O)C1=CC(c2ccccc2)=N[N]1 + [H]; 436
- acetamido: COC(=O)c1cc(NC(C)=O)n[nH]1; COC(=O)C1=CC(NC(C)=O)=N[N]1 + [H]; 425
- vinyl: C=Cc1cc(C(=O)OC)[nH]n1; C=CC1=N[N]C(C(=O)OC)=C1 + [H]; 437
- ethynyl: C#Cc1cc(C(=O)OC)[nH]n1; C#CC1=N[N]C(C(=O)OC)=C1 + [H]; 451
- cyano: COC(=O)c1cc(C#N)n[nH]1; COC(=O)C1=CC(C#N)=N[N]1 + [H]; 474
- bromo: COC(=O)c1cc(Br)n[nH]1; COC(=O)C1=CC(Br)=N[N]1 + [H]; 455

- bromo: CSc1cccc(C(=O)NCBr)c1; CSc1cccc(C(=O)[N]CBr)c1 + [H]; 448
- formyl: CSc1cccc(C(=O)NCC=O)c1; CSc1cccc(C(=O)[N]CC=O)c1 + [H]; 455
- phenyl: CSc1cccc(C(=O)NCc2ccccc2)c1; CSc1cccc(C(=O)[N]Cc2ccccc2)c1 + [H]; 447
- methylsulfonyl: CSc1cccc(C(=O)NCS(C)(=O)=O)c1; CSc1cccc(C(=O)[N]CS(C)(=O)=O)c1 + [H]; 456
- H: CNC(=O)c1cccc(SC)c1; C[N]C(=O)c1cccc(SC)c1 + [H]; 443
- methoxy: COCNC(=O)c1cccc(SC)c1; COC[N]C(=O)c1cccc(SC)c1 + [H]; 449
- methyl: CCNC(=O)c1cccc(SC)c1; CC[N]C(=O)c1cccc(SC)c1 + [H]; 445
- ethynyl: C#CCNC(=O)c1cccc(SC)c1; C#CC[N]C(=O)c1cccc(SC)c1 + [H]; 449
- carboxy: CSc1cccc(C(=O)NCC(=O)O)c1; CSc1cccc(C(=O)[N]CC(=O)O)c1 + [H]; 455
- hydroxymethyl: CSc1cccc(C(=O)NCCO)c1; CSc1cccc(C(=O)[N]CCO)c1 + [H]; 443
- carbamoyl: CSc1cccc(C(=O)NCC(N)=O)c1; CSc1cccc(C(=O)[N]CC(N)=O)c1 + [H]; 448
- chloro: CSc1cccc(C(=O)NCCl)c1; CSc1cccc(C(=O)[N]CCl)c1 + [H]; 453